## Geometry of NC[C@H](CO/C=N\O)c1ncc(Cl)cc1F, C9H11ClFN3O2, computed (gas phase, Å, at the energy minimum)

27
NC[C@H](CO/C=N\O)c1ncc(Cl)cc1F C9H11ClFN3O2
C 0.4971 -2.1736 2.8379
H -2.8288 3.2958 -0.8637
H -1.6744 -0.2709 0.0705
C 1.6422 -2.7375 2.2953
C -0.6179 -0.0913 -0.1423
H -1.1653 0.2581 -2.1713
F -1.3286 -0.7490 2.5011
H 0.9501 0.1760 -3.0886
H 0.7143 1.5997 0.0521
O -2.7568 3.8253 -1.6705
C 0.1838 -1.0367 0.7176
C -0.3993 -0.3076 -1.6398
O -1.2064 2.2595 -0.3502
H 0.1707 -2.3865 3.8444
H 2.8952 -2.8603 0.5564
C 2.0060 -2.4270 0.9922
Cl 2.6079 -3.8170 3.2270
C -0.7382 2.8740 -1.4642
N -1.4594 3.6632 -2.1536
C -0.2142 -1.3188 2.0231
H 0.2754 2.6658 -1.7739
N 1.2924 -1.5993 0.2292
H 1.6194 -0.4542 -1.7377
H -0.4848 1.4587 1.3578
N 0.9064 0.1769 -2.0788
C -0.3175 1.3433 0.2891
H -0.5692 -1.3666 -1.8588

Rotational constants (GHz): 1.258, 0.193, 0.175